Conformers (computed, isolated molecules, atoms numbered as in the SMILES, hydrogens last, ±0.1 kcal/mol)

NC(=O)/C=C\C=N\Oc1ccccc1:

conformer: shape | ΔE (kcal/mol)
- 1: H15-N1-C2-O3 -178°; N1-C2-C4-C5 -180°; C4-C5-C6-N7 180°; C6-N7-O8-C9 -180°; N7-O8-C9-C10 -180° | 0.00
- 2: H15-N1-C2-O3 10°; N1-C2-C4-C5 -44°; C4-C5-C6-N7 177°; C6-N7-O8-C9 179°; N7-O8-C9-C10 176° | 2.55

C[C@H](CCF)S(C)(=O)=O:

- 1: C1-C2-C3-C4 60°; C2-C3-C4-F5 55°; C1-C2-S6-C7 -65° | 0.00
- 2: C1-C2-C3-C4 69°; C2-C3-C4-F5 61°; C1-C2-S6-C7 -168° | 0.11
- 3: C1-C2-C3-C4 180°; C2-C3-C4-F5 -53°; C1-C2-S6-C7 -149° | 0.42
- 4: C1-C2-C3-C4 85°; C2-C3-C4-F5 -62°; C1-C2-S6-C7 -60° | 0.50
- 5: C1-C2-C3-C4 150°; C2-C3-C4-F5 -63°; C1-C2-S6-C7 54° | 0.73

CC(=O)O[N@]1C[C@H]1[C@H]1CO1:

- 1: C1-C2-O4-N5 176°; C2-O4-N5-C6 144°; C6-C7-C8-C9 -180° | 0.00
- 2: C1-C2-O4-N5 175°; C2-O4-N5-C6 143°; C6-C7-C8-C9 179° | 0.02
- 3: C1-C2-O4-N5 -175°; C2-O4-N5-C6 -86°; C6-C7-C8-C9 -174° | 0.83
- 4: C1-C2-O4-N5 -177°; C2-O4-N5-C6 -85°; C6-C7-C8-C9 -176° | 0.88
- 5: C1-C2-O4-N5 0°; C2-O4-N5-C6 175°; C6-C7-C8-C9 64° | 1.09